# Reaction enthalpies from bond strengths (computed, gas phase, 298.15 K, bond dissociation enthalpies in kJ/mol, ±2 kJ/mol)

O=CCC(=S)CF + CCl (chloromethane) → C (methane) + O=CCC(=S)C(F)Cl: ΔH -14.3 kJ/mol
  broken: H-C in O=CCC(=S)CF 329.7, C-Cl in CCl (chloromethane) 349.7
  formed: H-C in C (methane) 438.0, C-Cl in O=CCC(=S)C(F)Cl 255.7

CC#CC(CS)CC=O + O (water) → CC#CC(CO)CC=O + S (hydrogen sulfide): ΔH 32.3 kJ/mol
  broken: C-S in CC#CC(CS)CC=O 322.2, O-H in O (water) 496.4
  formed: C-O in CC#CC(CO)CC=O 405.8, S-H in S (hydrogen sulfide) 380.5

O=C(O)CC(=O)NCO + O (water) → OCO + NC(=O)CC(=O)O: ΔH 24.3 kJ/mol
  broken: C-N in O=C(O)CC(=O)NCO 420.1, O-H in O (water) 496.4
  formed: C-O in OCO 412.8, N-H in NC(=O)CC(=O)O 479.4